Computed electron affinities of radicals (gas phase, 298.15 K, ±0.5 kcal/mol)

| radical | anion | electron affinity (kcal/mol) |
| --- | --- | --- |
| CC([CH]C#N)CN(C)C | CC([CH-]C#N)CN(C)C | 33.3 |
| CC([CH]C#N)CCO | CC([CH-]C#N)CCO | 38.6 |
| CC(CC#N)CC[O] | CC(CC#N)CC[O-] | 53.8 |